Bond lengths and angles of OB(O)[C@H]1CCC[C@H]2OCCCC[C@H]21 (computed, gas phase, atoms numbered as in the SMILES, hydrogens last)

bond: length (Å)
- O1-B2: 1.364
- B2-O3: 1.368
- B2-C4: 1.579
- C4-C5: 1.529
- C5-C6: 1.524
- C6-C7: 1.522
- C7-C8: 1.520
- C8-O9: 1.420
- O9-C10: 1.418
- C10-C11: 1.521
- C11-C12: 1.526
- C12-C13: 1.528
- C13-C14: 1.536
- C14-C4: 1.544
- C14-C8: 1.533
- O1-H15: 0.960
- O3-H16: 0.958
- C4-H17: 1.100
- C5-H18: 1.094
- C5-H19: 1.096
- C6-H20: 1.091
- C6-H21: 1.094
- C7-H22: 1.090
- C7-H23: 1.093
- C8-H24: 1.100
- C10-H25: 1.090
- C10-H26: 1.094
- C11-H27: 1.093
- C11-H28: 1.093
- C12-H29: 1.094
- C12-H30: 1.092
- C13-H31: 1.094
- C13-H32: 1.092
- C14-H33: 1.092

angle: value (degrees)
- O1-B2-O3: 117.3
- O1-B2-C4: 118.5
- O3-B2-C4: 124.2
- B2-C4-C5: 114.8
- B2-C4-C14: 110.2
- C5-C4-C14: 112.0
- C4-C5-C6: 110.6
- C5-C6-C7: 110.3
- C6-C7-C8: 112.4
- C7-C8-O9: 104.8
- C7-C8-C14: 112.8
- O9-C8-C14: 113.6
- C8-O9-C10: 116.8
- O9-C10-C11: 110.9